# Calculated bond dissociation enthalpy by substituent (gas phase, 298.15 K, ±2 kJ/mol)

substituent	molecule	product	bond dissociation enthalpy (kJ/mol)
2-furyl	CCC(CC=O)c1ccco1	CC[C](CC=O)c1ccco1 + [H]	349.9
carbamoyl	CCC(CC=O)C(N)=O	CC[C](CC=O)C(N)=O + [H]	392.2
silyl	CCC([SiH3])CC=O	CC[C]([SiH3])CC=O + [H]	395.0
isopropyl	CCC(CC=O)C(C)C	CC[C](CC=O)C(C)C + [H]	404.3
bromo	CCC(Br)CC=O	CC[C](Br)CC=O + [H]	411.9
H	CCCCC=O	CC[CH]CC=O + [H]	414.4
trifluoromethyl	CCC(CC=O)C(F)(F)F	CC[C](CC=O)C(F)(F)F + [H]	415.8

substituent	molecule	product	bond dissociation enthalpy (kJ/mol)
ethyl	C=CC(CC)OC(=O)CCC	[CH]=CC(CC)OC(=O)CCC + [H]	466.3
allyl	C=CCCC(=O)OC(C=C)CC	[CH]=CC(CC)OC(=O)CCC=C + [H]	466.4
methylthio	C=CC(CC)OC(=O)CSC	[CH]=CC(CC)OC(=O)CSC + [H]	467.0
H	C=CC(CC)OC(C)=O	[CH]=CC(CC)OC(C)=O + [H]	467.2
cyanomethyl	C=CC(CC)OC(=O)CCC#N	[CH]=CC(CC)OC(=O)CCC#N + [H]	467.6
isopropyl	C=CC(CC)OC(=O)CC(C)C	[CH]=CC(CC)OC(=O)CC(C)C + [H]	468.3